C60 fullerenes with a closed shell (from a machine-learned potential, ±0.17 eV), computed

| cage | pairs of pentagons that share an edge | roundness (shortest over longest axis) | energy above the lowest C60 cage with a closed shell (eV) |
| --- | --- | --- | --- |
| C60 no. 1432 | 6 | 0.75 | 6.17 |
| C60 no. 1291 | 7 | 0.77 | 6.95 |
| C60 no. 1042 | 8 | 0.78 | 7.07 |
| C60 no. 199 | 9 | 0.69 | 8.50 |

---

C60 no. 501: pairs of pentagons that share an edge 11; roundness (shortest over longest axis) 0.63; energy above the lowest C60 cage with a closed shell 10.92 eV. C60 no. 1405: pairs of pentagons that share an edge 8; roundness (shortest over longest axis) 0.68; energy above the lowest C60 cage with a closed shell 9.20 eV. C60 no. 260: pairs of pentagons that share an edge 9; roundness (shortest over longest axis) 0.72; energy above the lowest C60 cage with a closed shell 7.98 eV. C60 no. 1685: pairs of pentagons that share an edge 6; roundness (shortest over longest axis) 0.89; energy above the lowest C60 cage with a closed shell 6.10 eV. C60 no. 190: pairs of pentagons that share an edge 9; roundness (shortest over longest axis) 0.69; energy above the lowest C60 cage with a closed shell 7.99 eV. C60 no. 919: pairs of pentagons that share an edge 7; roundness (shortest over longest axis) 0.75; energy above the lowest C60 cage with a closed shell 6.84 eV. C60 no. 1178: pairs of pentagons that share an edge 8; roundness (shortest over longest axis) 0.67; energy above the lowest C60 cage with a closed shell 8.53 eV. C60 no. 679: pairs of pentagons that share an edge 10; roundness (shortest over longest axis) 0.64; energy above the lowest C60 cage with a closed shell 11.09 eV.

---

Isomers of C48 with a closed shell (from a machine-learned potential, ±17 kJ/mol)

| cage | pairs of pentagons that share an edge | roundness (shortest over longest axis) | energy above the lowest C48 cage with a closed shell (kJ/mol) |
| --- | --- | --- | --- |
| C48 no. 136 | 10 | 0.74 | 291 |
| C48 no. 140 | 9 | 0.85 | 143 |
| C48 no. 93 | 9 | 0.77 | 166 |
| C48 no. 76 | 12 | 0.66 | 403 |
| C48 no. 158 | 8 | 0.75 | 158 |
| C48 no. 12 | 14 | 0.60 | 588 |
| C48 no. 147 | 9 | 0.79 | 215 |
| C48 no. 53 | 11 | 0.71 | 403 |
| C48 no. 138 | 8 | 0.82 | 46 |
| C48 no. 175 | 10 | 0.76 | 267 |
| C48 no. 74 | 11 | 0.72 | 352 |
| C48 no. 26 | 13 | 0.60 | 584 |
| C48 no. 89 | 11 | 0.68 | 420 |
| C48 no. 146 | 10 | 0.81 | 256 |
| C48 no. 148 | 9 | 0.88 | 132 |
| C48 no. 61 | 10 | 0.70 | 327 |
| C48 no. 127 | 9 | 0.79 | 154 |
| C48 no. 131 | 9 | 0.73 | 237 |
| C48 no. 132 | 10 | 0.73 | 397 |
| C48 no. 161 | 8 | 0.76 | 94 |

---

Isomers of C50 with a closed shell (machine-learned potential, ±17 kJ/mol)

| cage | pairs of pentagons that share an edge | roundness (shortest over longest axis) | energy above the lowest C50 cage with a closed shell (kJ/mol) |
| --- | --- | --- | --- |
| C50 no. 50 | 11 | 0.65 | 650 |
| C50 no. 45 | 12 | 0.69 | 586 |
| C50 no. 233 | 8 | 0.76 | 317 |
| C50 no. 151 | 10 | 0.83 | 406 |

---

Isomers of C56 with a closed shell (machine-learned potential, ±4 kcal/mol)

- C56 no. 238: pairs of pentagons that share an edge 7, roundness (shortest over longest axis) 0.70, energy above the lowest C56 cage with a closed shell 65.4 kcal/mol
- C56 no. 399: pairs of pentagons that share an edge 10, roundness (shortest over longest axis) 0.73, energy above the lowest C56 cage with a closed shell 126.8 kcal/mol
- C56 no. 170: pairs of pentagons that share an edge 11, roundness (shortest over longest axis) 0.70, energy above the lowest C56 cage with a closed shell 157.6 kcal/mol
- C56 no. 44: pairs of pentagons that share an edge 12, roundness (shortest over longest axis) 0.56, energy above the lowest C56 cage with a closed shell 173.4 kcal/mol

---

Isomers of C58 with a closed shell (from a machine-learned potential, ±4 kcal/mol)

cage: C58 no. 678, C58 no. 615, C58 no. 1125, C58 no. 631, C58 no. 1097, C58 no. 742, C58 no. 719, C58 no. 955, C58 no. 278, C58 no. 855, C58 no. 9, C58 no. 7
pairs of pentagons that share an edge: 6, 7, 7, 8, 7, 8, 8, 8, 8, 9, 12, 13
roundness (shortest over longest axis): 0.76, 0.79, 0.78, 0.80, 0.75, 0.79, 0.73, 0.71, 0.60, 0.65, 0.55, 0.51
energy above the lowest C58 cage with a closed shell (kcal/mol): 44.5, 68.1, 68.2, 76.9, 86.7, 89.2, 95.2, 100.5, 119.6, 149.7, 185.8, 222.9